Computed reaction energies (isolated molecules, 298.15 K, ±0.02 eV):

reaction: ΔH (eV), ΔG (eV)
C#CC=CC(C)=O + O -> C#CCC(O)C(C)=O: -0.391, 0.107
C#CC=CC(C)=O + CO -> C#CC=CC(C)(O)OC: -0.329, 0.233